## Geometry and vibrations (calculated, gas phase, Å, at the energy minimum)

### C=C(Oc1nccc(O)c1Cl)C(=O)O, C8H6ClNO4

20
C8H6ClNO4
C 1.281 -0.837 1.390
O 0.548 -0.319 3.566
C -2.060 -0.125 -0.624
O 0.530 1.325 2.038
H 2.206 -2.675 1.023
C 0.742 0.180 2.333
C -0.878 0.980 -2.368
H -3.020 0.833 -2.297
C 1.794 -2.005 1.761
H -2.980 -0.449 -0.158
O 1.371 -0.417 0.083
O -0.886 1.672 -3.518
H 0.235 0.419 4.104
N -0.932 -0.464 0.018
C -2.093 0.582 -1.806
C 0.296 0.646 -1.708
Cl 1.811 1.135 -2.361
C 0.203 -0.076 -0.518
H 1.806 -2.278 2.802
H 0.027 1.871 -3.761

Vibrational wavenumbers, cm⁻¹: 35, 51, 73, 109, 129, 192, 238, 261, 289, 307, 375, 405, 424, 499, 514, 529, 544, 578, 586, 608, 644, 680, 764, 777, 803, 808, 833, 837, 931, 954, 980, 1064, 1087, 1134, 1157, 1238, 1279, 1296, 1356, 1382, 1400, 1438, 1470, 1517, 1640, 1644, 1700, 1816, 3183, 3192, 3227, 3290, 3749, 3781
Zero-point energy: 358 kJ/mol
Entropy at 298.15 K (vibrations below 60 cm^-1 counted as 60): 465.1 J/(mol K)
Rotational constants (GHz): 1.116, 0.421, 0.358

### OCc1cccc(/C=C/CS)c1, C10H12OS

24
C10H12OS
C 0.580 -0.596 2.116
H 2.086 -1.912 2.886
H -0.510 2.352 -0.147
H -0.379 2.652 2.282
C 0.051 0.043 -1.550
C 1.014 -1.744 2.988
C -0.126 1.695 1.847
H 0.278 1.261 -4.547
H -2.608 -0.032 -3.746
H 0.817 -1.500 4.036
S -2.012 0.795 -4.611
C 0.505 -0.758 0.733
H 0.014 -0.430 -4.122
H 0.745 -1.724 0.305
O 0.411 -2.976 2.628
H -0.497 1.961 -2.244
C -0.329 0.586 -3.943
C -0.255 0.936 -2.499
H -0.541 -2.859 2.664
C 0.117 0.288 -0.105
C -0.199 1.524 0.475
C 0.258 0.637 2.670
H 0.302 0.773 3.743
H 0.277 -0.973 -1.857

Vibrational wavenumbers, cm⁻¹: 9, 35, 63, 94, 116, 162, 224, 238, 273, 308, 316, 352, 400, 444, 461, 536, 623, 625, 696, 714, 763, 797, 817, 848, 909, 927, 944, 986, 995, 996, 1012, 1017, 1065, 1096, 1118, 1188, 1192, 1192, 1209, 1267, 1273, 1313, 1326, 1345, 1352, 1380, 1423, 1467, 1480, 1513, 1528, 1636, 1652, 1701, 2706, 3025, 3061, 3092, 3119, 3138, 3169, 3174, 3176, 3190, 3204, 3835
Zero-point energy: 510 kJ/mol
Entropy at 298.15 K (vibrations below 60 cm^-1 counted as 60): 469.2 J/(mol K)
Rotational constants (GHz): 1.768, 0.296, 0.266

### OCc1cccc(/C=C\CS)c1, C10H12OS

24
C10H12OS
C 0.041 2.733 0.853
H -0.020 0.505 -1.062
H 0.225 -3.529 0.321
H 1.310 -0.306 2.928
C 0.176 -0.195 -0.259
C 0.331 -2.470 0.512
C 0.793 -2.018 1.740
C 0.025 -1.557 -0.498
C -0.440 -2.047 -1.843
H -1.938 3.349 0.397
C -1.200 2.640 0.028
H -1.619 1.638 0.051
O 0.461 -2.976 -2.430
H 1.631 1.945 1.923
H 0.333 3.732 1.151
C 0.619 0.277 0.983
C 0.943 -0.655 1.971
S -0.793 3.100 -1.694
H 1.324 -2.560 -2.470
C 0.799 1.709 1.269
H -1.381 -2.587 -1.747
H -0.609 -1.193 -2.505
H -2.052 3.190 -2.139
H 1.040 -2.725 2.519

Vibrational wavenumbers, cm⁻¹: 24, 38, 66, 117, 133, 168, 209, 249, 267, 303, 326, 396, 424, 469, 478, 546, 616, 671, 696, 725, 772, 778, 822, 873, 924, 931, 942, 969, 989, 996, 1000, 1016, 1045, 1072, 1112, 1171, 1186, 1192, 1206, 1262, 1268, 1277, 1322, 1351, 1370, 1421, 1440, 1476, 1497, 1514, 1526, 1629, 1654, 1692, 2697, 3027, 3074, 3095, 3132, 3149, 3170, 3174, 3176, 3187, 3202, 3835
Zero-point energy: 512 kJ/mol
Entropy at 298.15 K (vibrations below 60 cm^-1 counted as 60): 462.4 J/(mol K)
Rotational constants (GHz): 1.108, 0.506, 0.364

### O=C/C=C/OO, C3H4O3

10
C3H4O3
O 0.642 -1.400 1.044
H 0.801 0.534 1.410
O 0.162 -2.303 0.020
H -0.581 -0.362 -1.213
H -0.183 -3.001 0.589
C 0.406 -0.135 0.656
C -0.318 1.742 -0.636
O -0.844 2.269 -1.592
C -0.194 0.301 -0.457
H 0.109 2.357 0.179

Vibrational wavenumbers, cm⁻¹: 47, 143, 175, 192, 338, 396, 537, 667, 838, 867, 958, 1015, 1158, 1169, 1257, 1328, 1408, 1438, 1693, 1751, 2910, 3192, 3249, 3790
Zero-point energy: 183 kJ/mol
Entropy at 298.15 K (vibrations below 60 cm^-1 counted as 60): 341.8 J/(mol K)
Rotational constants (GHz): 14.161, 1.622, 1.458